Conformers, calculated (gas phase, atoms numbered as in the SMILES, hydrogens last, ±0.004 eV):

**COC(=O)[C@@H]1C[C@@H](N)[C@@H](S)C1**

conformer,shape,ΔE (eV)
1,C1-O2-C3-O4 1°; O2-C3-C5-C6 -153°; C6-C7-N8-H19 -70°; C7-C9-S10-H22 -75°,0.000
2,C1-O2-C3-O4 -2°; O2-C3-C5-C6 -88°; C6-C7-N8-H19 -177°; C7-C9-S10-H22 -70°,0.035
3,C1-O2-C3-O4 -1°; O2-C3-C5-C6 -90°; C6-C7-N8-H19 -49°; C7-C9-S10-H22 -37°,0.035
4,C1-O2-C3-O4 1°; O2-C3-C5-C6 -159°; C6-C7-N8-H19 72°; C7-C9-S10-H22 69°,0.050
5,C1-O2-C3-O4 0°; O2-C3-C5-C6 52°; C6-C7-N8-H19 -75°; C7-C9-S10-H22 -67°,0.066

**COC(=O)[C@@H]1C[C@H](N)[C@@H](S)C1**

conformer,shape,ΔE (eV)
1,C1-O2-C3-O4 -1°; O2-C3-C5-C6 -90°; C6-C7-N8-H19 -177°; C7-C9-S10-H22 62°,0.000
2,C1-O2-C3-O4 -1°; O2-C3-C5-C6 -76°; C6-C7-N8-H19 61°; C7-C9-S10-H22 -82°,0.024
3,C1-O2-C3-O4 -2°; O2-C3-C5-C6 -87°; C6-C7-N8-H19 180°; C7-C9-S10-H22 -171°,0.025
4,C1-O2-C3-O4 0°; O2-C3-C5-C6 66°; C6-C7-N8-H19 -59°; C7-C9-S10-H22 62°,0.033
5,C1-O2-C3-O4 1°; O2-C3-C5-C6 -162°; C6-C7-N8-H19 55°; C7-C9-S10-H22 -78°,0.037

**COC(=O)[C@@H]1C[C@@H](N)[C@@H](SC(N)=O)[C@@H]1Cl**

conformer,shape,ΔE (eV)
1,C1-O2-C3-O4 2°; O2-C3-C5-C6 -129°; C6-C7-N8-H23 65°; C7-C9-S10-C11 70°; C9-S10-C11-N12 171°; hydrogen bond N8-H···O13 2.19 Å,0.000
2,C1-O2-C3-O4 3°; O2-C3-C5-C6 -180°; C6-C7-N8-H23 62°; C7-C9-S10-C11 -93°; C9-S10-C11-N12 179°,0.037
3,C1-O2-C3-O4 4°; O2-C3-C5-C6 -147°; C6-C7-N8-H23 -66°; C7-C9-S10-C11 -82°; C9-S10-C11-N12 -178°,0.039
4,C1-O2-C3-O4 4°; O2-C3-C5-C6 -179°; C6-C7-N8-H23 -176°; C7-C9-S10-C11 -176°; C9-S10-C11-N12 -177°,0.059
5,C1-O2-C3-O4 -3°; O2-C3-C5-C6 61°; C6-C7-N8-H23 -178°; C7-C9-S10-C11 69°; C9-S10-C11-N12 173°; hydrogen bond N8-H···O13 2.21 Å,0.059

**COC(=O)[C@@H]1C[C@H](N)[C@@H](SC(N)=O)[C@@H]1Cl**

conformer,shape,ΔE (eV)
1,C1-O2-C3-O4 3°; O2-C3-C5-C6 -137°; C6-C7-N8-H23 -65°; C7-C9-S10-C11 62°; C9-S10-C11-N12 -178°; hydrogen bond N8-H···O4 2.29 Å,0.000
2,C1-O2-C3-O4 4°; O2-C3-C5-C6 -175°; C6-C7-N8-H23 -61°; C7-C9-S10-C11 66°; C9-S10-C11-N12 -175°,0.047
3,C1-O2-C3-O4 3°; O2-C3-C5-C6 -136°; C6-C7-N8-H23 -176°; C7-C9-S10-C11 -77°; C9-S10-C11-N12 -176°; hydrogen bond N8-H···O13 2.24 Å; hydrogen bond N8-H···O4 2.24 Å,0.067
4,C1-O2-C3-O4 2°; O2-C3-C5-C6 174°; C6-C7-N8-H23 63°; C7-C9-S10-C11 -171°; C9-S10-C11-N12 179°,0.086
5,C1-O2-C3-O4 -2°; O2-C3-C5-C6 7°; C6-C7-N8-H23 179°; C7-C9-S10-C11 67°; C9-S10-C11-N12 -177°,0.099

**COC(=O)[C@@H]1C[C@@H](N)N[C@H](/C=N\O)C1**

conformer,shape,ΔE (eV)
1,C1-O2-C3-O4 1°; O2-C3-C5-C6 -159°; C6-C7-N8-H22 64°; N9-C10-C11-N12 157°; C11-N12-O13-H27 -179°; C3 on C5 equatorial; N8 on C7 axial; C11 on C10 equatorial,0.000
2,C1-O2-C3-O4 1°; O2-C3-C5-C6 -156°; C6-C7-N8-H22 63°; N9-C10-C11-N12 75°; C11-N12-O13-H27 178°; C3 on C5 equatorial; N8 on C7 axial; C11 on C10 equatorial,0.007
3,C1-O2-C3-O4 1°; O2-C3-C5-C6 -175°; C6-C7-N8-H22 -70°; N9-C10-C11-N12 159°; C11-N12-O13-H27 -178°; C3 on C5 equatorial; N8 on C7 axial; C11 on C10 equatorial,0.017
4,C1-O2-C3-O4 0°; O2-C3-C5-C6 66°; C6-C7-N8-H22 -54°; N9-C10-C11-N12 158°; C11-N12-O13-H27 -178°; C3 on C5 equatorial; N8 on C7 axial; C11 on C10 equatorial,0.025
5,C1-O2-C3-O4 0°; O2-C3-C5-C6 79°; C6-C7-N8-H22 48°; N9-C10-C11-N12 159°; C11-N12-O13-H27 -178°; C3 on C5 equatorial; N8 on C7 axial; C11 on C10 equatorial,0.039

**COC(=O)[C@@H]1C[C@@H](NC(=O)N[C@@H]2CCCCO2)[C@H](Cl)CN1**

conformer,shape,ΔE (eV)
1,C1-O2-C3-O4 0°; O2-C3-C5-C6 166°; C6-C7-N8-C9 -87°; C7-N8-C9-O10 -165°; N8-C9-N11-C12 -175°; C3 on C5 axial; N8 on C7 equatorial; Cl19 on C18 equatorial; N11 on C12 equatorial,0.000
2,C1-O2-C3-O4 -1°; O2-C3-C5-C6 86°; C6-C7-N8-C9 -167°; C7-N8-C9-O10 6°; N8-C9-N11-C12 -169°; C3 on C5 equatorial; N8 on C7 axial; Cl19 on C18 axial; N11 on C12 equatorial,0.002
3,C1-O2-C3-O4 0°; O2-C3-C5-C6 -52°; C6-C7-N8-C9 -157°; C7-N8-C9-O10 14°; N8-C9-N11-C12 -168°; hydrogen bond N8-H···N21 2.28 Å,0.069
4,C1-O2-C3-O4 0°; O2-C3-C5-C6 146°; C6-C7-N8-C9 -77°; C7-N8-C9-O10 -13°; N8-C9-N11-C12 -6°; hydrogen bond N8-H···O17 2.10 Å,0.115
5,C1-O2-C3-O4 -1°; O2-C3-C5-C6 -86°; C6-C7-N8-C9 -167°; C7-N8-C9-O10 6°; N8-C9-N11-C12 -168°,0.178